# Geometry of CCCNC(=O)c1ccccc1, C10H13NO (calculated, isolated molecules, Å, at the energy minimum)

Rotational constants (GHz): 2.783, 0.411, 0.380

25
CCCNC(=O)c1ccccc1 C10H13NO
H 0.2605 -4.4956 -0.5746
H 1.4619 2.3843 -1.3097
C -2.1809 -1.5470 -0.0681
H -3.7162 -2.9101 -0.6796
H 1.1848 4.3553 1.0222
N 0.9302 0.3021 0.3794
H 1.1132 -2.3210 0.1901
H -0.0217 2.6980 -0.4195
C -0.8178 -1.3642 0.1587
C -0.4221 -3.6676 -0.4470
H -2.1528 -4.7990 -1.0182
H -2.8459 -0.7129 0.1031
C -0.3712 -0.0101 0.6162
O -1.1352 0.7616 1.1745
C 0.0593 -2.4327 -0.0264
H 1.4453 -0.2720 -0.2622
H 2.6791 4.0439 0.1421
C 1.0649 2.6768 -0.3350
C -1.7802 -3.8392 -0.6896
C 1.5916 4.0482 0.0588
C -2.6592 -2.7772 -0.4981
H 1.3166 4.8035 -0.6750
H 1.0323 1.9019 1.6673
C 1.4397 1.6224 0.6969
H 2.5237 1.5505 0.7938